Geometry and vibrations (calculated, gas phase, Å, at the energy minimum)

**O=C(O)c1nc(Cl)no1, C3HClN2O3**

10
C3HClN2O3
C -1.870 0.093 -0.675
C 1.428 -0.074 0.562
O 1.805 -0.227 1.689
C -0.014 -0.027 0.188
O 2.205 0.074 -0.510
O -0.895 -0.179 1.176
H 3.119 0.033 -0.198
Cl -3.085 0.258 -1.836
N -0.539 0.146 -0.983
N -2.154 -0.098 0.587

Vibrational wavenumbers, cm⁻¹: 47, 138, 149, 306, 322, 378, 502, 566, 572, 656, 717, 717, 808, 948, 1008, 1029, 1167, 1281, 1312, 1413, 1480, 1608, 1830, 3768
Zero-point energy: 32.5 kcal/mol
Entropy at 298.15 K (vibrations below 60 cm^-1 counted as 60): 364.9 J/(mol K)
Rotational constants (GHz): 4.293, 0.773, 0.655

**C=C[C@H](O/C=C/Cl)[S@](C)=O, C6H9ClO2S**

19
C6H9ClO2S
C -0.136 -0.917 -2.338
H 0.171 -1.445 -3.229
C 2.158 0.148 0.295
H 3.053 0.319 0.889
O -0.853 0.487 -0.087
H -1.134 -1.420 0.668
O 1.528 -2.178 1.405
H -1.368 3.029 0.252
C -1.767 2.347 0.986
C 0.000 -1.478 -1.139
S 1.033 -0.783 1.332
C -1.561 1.035 0.946
C -0.390 -0.820 0.134
Cl -2.722 3.056 2.228
H 0.431 -2.463 -1.018
H -0.564 0.068 -2.452
H 2.391 -0.434 -0.593
H -1.960 0.354 1.687
H 1.690 1.096 0.033

Vibrational wavenumbers, cm⁻¹: 32, 57, 68, 100, 117, 169, 184, 222, 240, 253, 305, 342, 393, 414, 475, 573, 651, 688, 785, 789, 878, 913, 943, 956, 960, 1012, 1014, 1032, 1111, 1154, 1203, 1238, 1255, 1316, 1327, 1330, 1372, 1453, 1454, 1465, 1689, 1695, 3022, 3050, 3157, 3162, 3164, 3181, 3190, 3233, 3258
Zero-point energy: 88.7 kcal/mol
Entropy at 298.15 K (vibrations below 60 cm^-1 counted as 60): 463.7 J/(mol K)
Rotational constants (GHz): 1.600, 0.469, 0.405

**C=C[C@H](O/C=C/Cl)[S@@](C)=O, C6H9ClO2S**

19
C6H9ClO2S
H -1.787 -0.364 0.912
C -0.401 2.924 -0.537
H 1.013 -0.361 -1.593
S -0.848 -1.598 -0.886
O 0.238 0.743 -0.036
H -0.904 -1.817 1.489
H 2.729 -1.274 2.054
H 1.935 -2.145 -0.075
H -0.102 3.282 0.434
H -0.600 1.284 -1.882
C 1.588 -1.188 0.297
C 0.611 -0.488 -0.583
H -2.505 -1.990 0.714
Cl -1.084 4.100 -1.591
C -1.582 -1.417 0.738
C -0.277 1.657 -0.921
O -1.725 -0.872 -1.836
C 2.019 -0.715 1.463
H 1.681 0.240 1.838

Vibrational wavenumbers, cm⁻¹: 20, 56, 77, 100, 117, 186, 190, 221, 230, 285, 313, 338, 373, 413, 506, 545, 645, 689, 783, 786, 877, 916, 951, 961, 968, 998, 1014, 1020, 1102, 1151, 1194, 1237, 1255, 1322, 1331, 1334, 1385, 1451, 1456, 1465, 1690, 1692, 3025, 3054, 3163, 3163, 3168, 3177, 3216, 3230, 3261
Zero-point energy: 88.8 kcal/mol
Entropy at 298.15 K (vibrations below 60 cm^-1 counted as 60): 461.3 J/(mol K)
Rotational constants (GHz): 1.459, 0.518, 0.422

**C=C[C@H](O/C=C\Cl)[S@](C)=O, C6H9ClO2S**

19
C6H9ClO2S
H 1.606 1.161 -0.216
O 0.257 2.094 2.145
H -1.996 0.773 1.162
H -1.894 1.956 -2.224
C 0.595 0.748 -0.138
C -1.351 0.041 1.641
H 2.523 -0.857 -0.101
Cl 0.072 -3.499 -0.845
C -0.394 1.640 -0.795
C -1.190 1.260 -1.791
S 0.321 0.681 1.701
H -1.653 -0.121 2.673
C 1.595 -1.349 -0.369
H -1.347 -0.900 1.094
H 2.384 -3.295 -0.258
H -0.436 2.639 -0.381
H -1.148 0.259 -2.195
O 0.532 -0.555 -0.660
C 1.525 -2.675 -0.443

Vibrational wavenumbers, cm⁻¹: 21, 48, 77, 101, 105, 179, 190, 223, 243, 289, 340, 358, 427, 478, 551, 611, 687, 689, 721, 788, 813, 884, 945, 958, 962, 1009, 1015, 1032, 1111, 1121, 1183, 1238, 1263, 1316, 1332, 1352, 1383, 1454, 1455, 1465, 1690, 1701, 3020, 3048, 3155, 3160, 3164, 3176, 3191, 3254, 3256
Zero-point energy: 89.0 kcal/mol
Entropy at 298.15 K (vibrations below 60 cm^-1 counted as 60): 457.2 J/(mol K)
Rotational constants (GHz): 1.514, 0.571, 0.507

**CC(=O)Oc1ccc2cc(C3CC3)oc2c1, C13H12O3**

28
C13H12O3
H -2.275 0.560 3.337
C -0.426 1.138 4.404
H -0.693 1.612 -0.932
C -1.649 0.305 4.178
C -0.094 0.718 -0.854
H 2.102 -2.525 -0.618
O 0.354 0.820 -3.178
C 0.908 -1.088 0.472
H -0.098 1.306 5.417
H -0.241 1.945 3.712
H -1.006 1.913 -5.160
C -0.390 1.045 -5.389
H -2.162 -0.099 5.037
C 1.293 -1.001 -1.891
H 0.600 1.405 -5.659
C -0.304 0.168 -4.177
O -0.748 -0.940 -4.074
C 0.506 0.150 -1.964
C 0.134 0.067 0.345
O -0.355 0.451 1.559
H 1.351 -2.243 2.372
C 0.111 -0.470 2.469
H 0.099 -1.014 4.533
C -0.288 -0.264 3.860
H -0.829 0.486 -6.206
C 1.498 -1.631 -0.673
H 1.726 -1.399 -2.796
C 0.874 -1.417 1.874

Vibrational wavenumbers, cm⁻¹: 22, 52, 56, 73, 83, 112, 131, 204, 249, 287, 304, 337, 392, 422, 451, 474, 511, 581, 596, 621, 664, 682, 696, 752, 781, 792, 799, 826, 832, 836, 866, 903, 918, 923, 955, 964, 988, 1028, 1057, 1069, 1070, 1086, 1127, 1134, 1151, 1161, 1210, 1214, 1232, 1252, 1284, 1308, 1340, 1365, 1398, 1408, 1470, 1473, 1481, 1488, 1510, 1524, 1641, 1659, 1669, 1823, 3067, 3142, 3152, 3156, 3183, 3192, 3197, 3218, 3224, 3242, 3256, 3259
Zero-point energy: 138.7 kcal/mol
Entropy at 298.15 K (vibrations below 60 cm^-1 counted as 60): 500.7 J/(mol K)
Rotational constants (GHz): 1.603, 0.237, 0.218

**C[Si](C)(C)n1nncc1C(=O)O, C6H11N3O2Si**

23
C6H11N3O2Si
O -2.517 -2.571 -0.855
H 2.320 -1.168 0.726
N -0.595 0.022 0.761
O -0.647 -1.619 -1.648
H -2.418 -3.048 -1.689
H 1.729 -1.494 -0.914
H -3.285 -1.548 1.630
H 1.791 1.533 2.069
H 2.430 2.410 0.671
C 1.533 1.960 1.101
H 1.233 1.894 -2.146
Si 0.891 0.671 -0.062
C -2.409 -0.941 1.491
N -0.924 0.550 1.959
H -0.377 2.206 -1.504
C 2.100 -0.722 -0.244
C 0.368 1.428 -1.670
H 0.799 2.746 1.269
C -1.487 -1.712 -0.786
C -1.521 -0.926 0.443
N -2.011 -0.023 2.401
H 3.036 -0.334 -0.650
H -0.039 0.686 -2.352

Vibrational wavenumbers, cm⁻¹: 41, 68, 121, 123, 142, 146, 164, 179, 186, 208, 209, 218, 279, 280, 388, 440, 557, 568, 647, 659, 694, 706, 707, 714, 716, 785, 787, 792, 869, 882, 882, 884, 987, 1088, 1121, 1139, 1203, 1251, 1292, 1293, 1294, 1304, 1388, 1451, 1453, 1457, 1459, 1465, 1472, 1482, 1565, 1797, 3035, 3035, 3036, 3111, 3112, 3120, 3141, 3148, 3149, 3285, 3776
Zero-point energy: 110.0 kcal/mol
Entropy at 298.15 K (vibrations below 60 cm^-1 counted as 60): 485.7 J/(mol K)
Rotational constants (GHz): 1.137, 0.739, 0.523